Calculated conformers (gas phase, atoms numbered as in the SMILES, hydrogens last, ±0.4 kJ/mol):

C=C[C@@H](CC#N)OC(=O)C[C@@H]1CO1:

conformer: shape | relative energy (kJ/mol)
- 1: C1-C2-C3-C4 -117°; C2-C3-C4-C5 70°; C2-C3-O7-C8 166°; C3-O7-C8-O9 -5°; O7-C8-C10-C11 -55° | 0.0
- 2: C1-C2-C3-C4 -120°; C2-C3-C4-C5 -60°; C2-C3-O7-C8 157°; C3-O7-C8-O9 1°; O7-C8-C10-C11 -155° | 0.0
- 3: C1-C2-C3-C4 111°; C2-C3-C4-C5 -64°; C2-C3-O7-C8 157°; C3-O7-C8-O9 2°; O7-C8-C10-C11 -154° | 0.6
- 4: C1-C2-C3-C4 116°; C2-C3-C4-C5 59°; C2-C3-O7-C8 160°; C3-O7-C8-O9 3°; O7-C8-C10-C11 109° | 0.6
- 5: C1-C2-C3-C4 116°; C2-C3-C4-C5 60°; C2-C3-O7-C8 161°; C3-O7-C8-O9 -1°; O7-C8-C10-C11 18° | 1.4

C=C[C@@H](CC#N)OC(=O)CCC:

- 1: C1-C2-C3-C4 115°; C2-C3-C4-C5 59°; C2-C3-O7-C8 160°; C3-O7-C8-O9 1°; O7-C8-C10-C11 -160° | 0.0
- 2: C1-C2-C3-C4 116°; C2-C3-C4-C5 59°; C2-C3-O7-C8 162°; C3-O7-C8-O9 -1°; O7-C8-C10-C11 168° | 0.2
- 3: C1-C2-C3-C4 -120°; C2-C3-C4-C5 -60°; C2-C3-O7-C8 157°; C3-O7-C8-O9 3°; O7-C8-C10-C11 -164° | 1.4
- 4: C1-C2-C3-C4 -116°; C2-C3-C4-C5 64°; C2-C3-O7-C8 161°; C3-O7-C8-O9 1°; O7-C8-C10-C11 -148° | 1.9
- 5: C1-C2-C3-C4 -117°; C2-C3-C4-C5 66°; C2-C3-O7-C8 161°; C3-O7-C8-O9 1°; O7-C8-C10-C11 -171° | 2.4

C=C[C@@H](CC#N)OC(=O)CCc1ccccc1:

- 1: C1-C2-C3-C4 112°; C2-C3-C4-C5 -65°; C2-C3-O7-C8 157°; C3-O7-C8-O9 -3°; O7-C8-C10-C11 -123° | 0.0
- 2: C1-C2-C3-C4 120°; C2-C3-C4-C5 58°; C2-C3-O7-C8 76°; C3-O7-C8-O9 9°; O7-C8-C10-C11 105° | 1.2
- 3: C1-C2-C3-C4 122°; C2-C3-C4-C5 59°; C2-C3-O7-C8 157°; C3-O7-C8-O9 6°; O7-C8-C10-C11 110° | 2.2
- 4: C1-C2-C3-C4 120°; C2-C3-C4-C5 58°; C2-C3-O7-C8 158°; C3-O7-C8-O9 4°; O7-C8-C10-C11 51° | 2.6
- 5: C1-C2-C3-C4 123°; C2-C3-C4-C5 -179°; C2-C3-O7-C8 86°; C3-O7-C8-O9 3°; O7-C8-C10-C11 128° | 2.7